Distorted molecules: calculated positions (Å) and forces (kcal/mol/Å, ±0.2); atoms in the order of the SMILES, hydrogens last

NC(=C=O)COc1ccccc1:

Energy above the relaxed shape: 12.2 kcal/mol

atom	x (Å)	y (Å)	z (Å)	Fx (kcal/mol/Å)	Fy (kcal/mol/Å)	Fz (kcal/mol/Å)
N1	1.883	-1.202	-2.769	9.4	5.7	28.3
C2	1.835	-1.671	-1.419	-7.5	-14.2	22.4
C3	2.123	-2.933	-1.082	24.1	-67.7	7.3
O4	2.484	-4.058	-0.813	-26.6	84.0	-17.8
C5	1.324	-0.772	-0.326	4.1	24.2	-63.6
O6	-0.093	-0.540	-0.560	45.7	-22.4	4.4
C7	-0.637	0.322	0.286	-89.3	42.4	11.8
C8	-0.058	0.997	1.370	37.5	-20.9	-31.5
C9	-0.747	1.932	2.105	-59.0	2.4	-7.2
C10	-2.122	2.144	1.843	8.3	12.0	23.0
C11	-2.764	1.438	0.814	6.5	13.4	3.6
C12	-2.062	0.585	0.000	54.7	-25.3	15.5
H13	2.699	-1.557	-3.218	5.1	-3.4	-13.7
H14	1.043	-1.412	-3.253	-11.7	-4.8	-14.0
H15	1.863	0.188	-0.461	-9.1	-6.5	3.9
H16	1.553	-1.147	0.627	-3.1	-15.4	33.0
H17	1.012	0.858	1.542	-8.8	0.6	3.9
H18	-0.288	2.455	2.908	9.3	6.5	9.5
H19	-2.709	2.843	2.495	15.9	-17.0	-18.9
H20	-3.803	1.628	0.620	-6.1	-1.5	0.2
H21	-2.524	-0.037	-0.762	0.7	8.1	0.0

O=[N+]([O-])O[C@@H]1CCC[C@@H]1C1CC1:

Energy above the relaxed shape: 6.3 kcal/mol

atom	x (Å)	y (Å)	z (Å)	Fx (kcal/mol/Å)	Fy (kcal/mol/Å)	Fz (kcal/mol/Å)
O1	0.849	2.201	3.122	0.0	0.5	0.2
N2	0.802	1.065	2.741	-0.1	-0.8	-0.5
O3	1.009	0.046	3.353	0.1	-0.1	0.2
O4	0.441	0.959	1.396	0.1	0.6	0.1
C5	0.466	-0.396	0.874	-0.9	0.5	1.3
C6	1.890	-0.820	0.561	0.0	0.2	-0.7
C7	2.251	-0.054	-0.729	-0.4	0.5	0.2
C8	0.905	0.371	-1.361	0.8	-0.9	-0.8
C9	-0.184	-0.286	-0.501	-2.1	-0.4	-5.9
C10	-1.522	0.394	-0.533	-19.7	4.3	-10.5
C11	-2.751	-0.384	-0.156	-1.0	16.3	-17.1
C12	-2.560	0.062	-1.627	87.9	-110.2	56.4
H13	-0.066	-1.043	1.565	0.1	0.1	-0.1
H14	2.572	-0.631	1.387	-0.2	0.0	0.0
H15	1.882	-1.896	0.384	0.1	-0.2	0.2
H16	2.853	0.821	-0.496	0.1	-0.1	-0.1
H17	2.838	-0.677	-1.401	0.2	-0.3	-0.1
H18	0.818	0.076	-2.405	-0.1	0.2	0.6
H19	0.789	1.453	-1.318	-0.1	0.6	0.1
H20	-0.319	-1.323	-0.831	0.1	0.0	-0.1
H21	-1.509	1.437	-0.251	1.0	0.0	3.3
H22	-2.621	-1.423	0.111	-1.5	-0.6	-4.9
H23	-3.533	0.129	0.380	0.9	0.1	3.6
H24	-3.133	0.767	-2.022	-52.1	65.0	-34.2
H25	-2.218	-0.785	-2.275	-13.3	24.9	8.6